**Reaction thermochemistry, computed (gas phase, 298.15 K, ±0.6 kcal/mol)**

reaction,type,ΔH (kcal/mol),ΔG (kcal/mol)
COCCC(C)C(C)=O + C = CC(C)=O + CCCCOC,exchange of groups with methane,4.5,1.0
COCCC(C)C(C)=O + ClCl = CC(=O)C(C)CCOCCl + Cl,chlorination of a saturated carbon,-32.3,-32.2
COCCC(C)C(C)=O + O = COCCC(C)C(C)(O)O,hydration of the carbonyl group,-3.8,9.0
COCCC(C)C(C)=O + ClCl = COCCC(CCl)C(C)=O + Cl,chlorination of a saturated carbon,-28.3,-27.8